# Calculated isomers (isolated molecules, 298.15 K)

## C8H13B (±0.4 kcal/mol)

isomer: relative enthalpy (kcal/mol)
- CC#CBCC1CCC1: 0.0
- C#CCBCC1CCC1: 11.7

## C8H12O3 (±0.2 kcal/mol)

- C=C(C)CO/C=C\CC(=O)O: 0.0
- C=C(C)CO/C=C/CC(=O)O: 0.1

## C7H14O2 (±0.19 kcal/mol)

- CCC/C=C/COOC: 0.0
- CCC/C=C\COOC: 1.3

## C6H7N3O3S (±0.2 kcal/mol)

- CS(=O)(=O)c1ccnc(/C=N/O)n1: 0.0
- CS(=O)(=O)c1ccnc(/C=N\O)n1: 0.5

## C5H7ClO2 (±0.18 kcal/mol)

- O=CC/C(O)=C/CCl: 0.0
- O=CC/C(O)=C\CCl: 1.8

## C7H11NO2 (±0.2 kcal/mol)

- C=CC/C=N/C(=O)CCO: 0.0
- C=CC/C=N\C(=O)CCO: 0.7

## C6H11N3O2 (±0.2 kcal/mol)

- NC(=O)[C@H]1CCN[C@@H]1/C=N/O: 0.0
- NC(=O)[C@H]1CCN[C@H]1/C=N\O: 1.0
- NC(=O)[C@H]1CCN[C@H]1/C=N/O: 1.1
- NC(=O)[C@H]1CCN[C@@H]1/C=N\O: 1.2

## C10H9FO2 (±0.2 kcal/mol)

- O=C1O[C@H](F)C[C@H]1c1ccccc1: 0.0
- O=C1O[C@H](F)C[C@@H]1c1ccccc1: 1.2